# Geometry, computed (isolated molecules, Å, at the energy minimum)

## C#CO/N=C/O/N=C/c1nocc1OC(F)(F)F, C8H4F3N3O4

Rotational constants (GHz): 0.751, 0.177, 0.148

22
C8H4F3N3O4
C 4.061 5.364 0.801
C 3.437 4.395 0.464
O 2.805 3.341 0.018
N 1.825 2.912 0.982
C 1.225 1.918 0.469
O 0.259 1.343 1.217
N -0.336 0.304 0.488
C -1.268 -0.219 1.186
C -2.035 -1.319 0.625
N -3.025 -1.809 1.335
O -3.586 -2.818 0.573
C -2.925 -2.918 -0.588
C -1.930 -2.003 -0.619
O -1.060 -1.739 -1.645
C 0.044 -2.531 -1.682
F 0.709 -2.518 -0.533
F -0.271 -3.798 -1.946
F 0.821 -2.077 -2.640
H 4.612 6.218 1.102
H 1.416 1.492 -0.508
H -1.517 0.130 2.182
H -3.260 -3.667 -1.282

## C#CO/N=C\O/N=C/c1nocc1OC(F)(F)F, C8H4F3N3O4

Rotational constants (GHz): 0.771, 0.180, 0.151

22
C8H4F3N3O4
C 0.421 6.327 -1.892
C 0.355 5.204 -1.470
O 0.369 3.996 -0.969
N -0.813 3.289 -1.371
C -0.776 2.114 -0.889
O 0.232 1.647 -0.124
N -0.027 0.311 0.227
C 0.937 -0.125 0.941
C 0.893 -1.495 1.421
N 1.882 -1.920 2.175
O 1.592 -3.236 2.489
C 0.429 -3.582 1.921
C -0.064 -2.531 1.229
O -1.255 -2.453 0.555
C -1.230 -2.928 -0.718
F -0.291 -2.346 -1.453
F -1.001 -4.240 -0.746
F -2.408 -2.690 -1.249
H 0.476 7.315 -2.268
H -1.595 1.442 -1.097
H 1.792 0.489 1.202
H 0.080 -4.585 2.086

## C#CO/N=C\O/N=C\c1nocc1OC(F)(F)F, C8H4F3N3O4

Rotational constants (GHz): 0.609, 0.326, 0.273

22
C8H4F3N3O4
C 2.266 2.903 -3.024
C 2.038 2.223 -2.061
O 1.728 1.431 -1.067
N 2.435 1.830 0.116
C 2.075 1.086 1.081
O 1.170 0.093 0.966
N 0.991 -0.520 2.219
C 0.122 -1.452 2.153
C -0.660 -1.931 1.011
N -1.059 -3.182 1.105
O -1.782 -3.456 -0.036
C -1.836 -2.358 -0.797
C -1.152 -1.354 -0.201
O -0.980 -0.101 -0.723
C -1.781 0.862 -0.201
F -1.431 2.005 -0.740
F -3.066 0.632 -0.466
F -1.664 0.946 1.123
H 2.473 3.505 -3.871
H 2.513 1.248 2.054
H -0.020 -1.987 3.082
H -2.381 -2.420 -1.721

## C#CO/N=C/c1cnnc(C(=O)Nc2ccc3ccccc3c2)c1, C18H12N4O2

Rotational constants (GHz): 1.081, 0.068, 0.064

36
C18H12N4O2
C -8.627 4.559 0.085
C -7.580 4.145 0.501
O -6.456 3.729 1.033
N -5.688 3.009 0.074
C -4.604 2.623 0.626
C -3.639 1.856 -0.160
C -3.861 1.519 -1.506
N -3.006 0.827 -2.243
N -1.861 0.415 -1.691
C -1.595 0.701 -0.423
C -0.289 0.208 0.143
O 0.005 0.447 1.302
N 0.450 -0.484 -0.752
C 1.705 -1.082 -0.565
C 2.247 -1.752 -1.692
C 3.464 -2.368 -1.614
C 4.209 -2.351 -0.409
C 5.471 -2.980 -0.296
C 6.165 -2.945 0.886
C 5.624 -2.276 2.006
C 4.403 -1.659 1.923
C 3.664 -1.680 0.714
C 2.400 -1.045 0.620
C -2.456 1.427 0.401
H -9.550 4.926 -0.286
H -4.387 2.853 1.665
H -4.769 1.823 -2.007
H 0.017 -0.566 -1.662
H 1.684 -1.770 -2.617
H 3.871 -2.876 -2.478
H 5.879 -3.493 -1.157
H 7.128 -3.429 0.966
H 6.179 -2.252 2.934
H 3.986 -1.145 2.779
H 1.988 -0.537 1.476
H -2.172 1.623 1.425

## C#CO/N=C\n1ccnn1, C5H4N4O

Rotational constants (GHz): 4.849, 0.715, 0.623

14
C5H4N4O
C -0.027 2.529 -3.091
C -0.103 1.784 -2.153
O -0.094 0.954 -1.138
N -1.410 0.832 -0.592
C -1.414 0.024 0.395
N -0.381 -0.701 0.969
C 0.956 -0.825 0.721
C 1.389 -1.703 1.669
N 0.327 -2.079 2.449
N -0.734 -1.484 2.036
H 0.032 3.192 -3.916
H -2.366 -0.135 0.878
H 1.449 -0.301 -0.071
H 2.376 -2.086 1.844